Distorted molecules, calculated positions (Å), relaxed positions (Å), forces (kcal/mol/Å, ±0.2) and work on the way back, half of force times distance (kcal/mol). Atoms in the order of the SMILES, hydrogens last

**CC(=O)NCC(=O)/C=C/O**

atom x y z x0 y0 z0 Fx Fy Fz work
C1 3.386 -0.046 -1.583 3.386 -0.046 -1.583 -7.6 -83.5 10.6 0.0
C2 2.201 0.718 -1.050 2.201 0.718 -1.050 -6.5 -8.3 3.9 0.0
O3 2.157 1.939 -1.050 2.157 1.939 -1.050 3.5 -1.3 -1.7 0.0
N4 1.178 -0.030 -0.574 1.178 -0.030 -0.574 0.5 1.0 -0.3 0.0
C5 0.004 0.585 -0.035 0.004 0.585 -0.035 -0.5 0.5 -0.1 0.0
C6 -0.948 -0.478 0.465 -0.948 -0.478 0.465 0.2 0.8 0.3 0.0
O7 -0.666 -1.660 0.379 -0.666 -1.660 0.379 0.1 -0.8 -0.2 0.0
C8 -2.200 0.019 1.043 -2.200 0.019 1.043 0.0 -0.1 -0.4 0.0
C9 -3.115 -0.852 1.491 -3.115 -0.852 1.491 0.2 -0.9 0.1 0.0
O10 -4.301 -0.551 2.037 -4.301 -0.551 2.037 -0.3 -0.1 0.1 0.0
H11 3.272 -1.444 -1.398 3.298 -1.122 -1.440 9.3 103.5 -14.2 17.1
H12 3.487 0.168 -2.644 3.487 0.168 -2.644 -0.7 -6.6 -0.2 0.0
H13 4.281 0.314 -1.084 4.281 0.314 -1.084 1.1 -6.1 2.1 0.0
H14 1.209 -1.036 -0.552 1.209 -1.036 -0.552 0.8 0.6 -0.3 0.0
H15 -0.507 1.199 -0.783 -0.507 1.199 -0.783 0.1 -0.1 0.1 0.0
H16 0.252 1.259 0.790 0.252 1.259 0.790 -0.1 0.1 0.2 0.0
H17 -2.365 1.087 1.092 -2.365 1.087 1.092 0.0 0.5 0.0 0.0
H18 -2.942 -1.917 1.436 -2.942 -1.917 1.436 0.0 0.3 0.0 0.0
H19 -4.412 0.403 2.064 -4.412 0.403 2.064 -0.1 0.3 0.1 0.0

Sum of the work: 17.1 kcal/mol. Energy above the relaxed shape: 23.2 kcal/mol

**C#C[C@@H]1C[C@H]1/C=C/Br**

atom x y z x0 y0 z0 Fx Fy Fz work
C1 -1.734 2.135 -2.047 -1.792 2.143 -2.030 -61.8 56.5 -49.1 1.6
C2 -1.056 1.276 -1.560 -1.052 1.322 -1.549 25.1 -9.5 4.4 -0.1
C3 -0.147 0.302 -0.988 -0.180 0.344 -0.960 -194.5 27.2 33.1 4.2
C4 -0.916 -0.901 -0.340 -0.764 -0.917 -0.364 231.5 42.8 -6.6 17.3
C5 -0.221 0.140 0.453 -0.212 0.132 0.545 -39.7 50.1 76.9 3.2
C6 1.134 0.019 1.192 1.067 -0.044 1.268 -177.8 -338.6 -105.3 12.6
C7 1.531 -1.291 1.455 1.595 -1.233 1.539 80.8 198.0 52.4 10.5
Br8 3.237 -1.283 2.578 3.241 -1.430 2.432 -31.0 -10.8 -22.9 2.4
H9 -2.455 2.845 -2.628 -2.442 2.866 -2.457 44.9 -42.0 38.5 3.1
H10 0.741 0.361 -1.320 0.791 0.241 -1.422 143.0 -18.5 -66.8 8.1
H11 -1.844 -0.998 -0.360 -1.835 -1.027 -0.409 -176.5 -13.1 -9.0 -0.4
H12 -0.250 -1.666 -0.458 -0.196 -1.824 -0.509 14.0 -65.1 -8.0 5.7
H13 -1.093 0.767 0.925 -0.943 0.747 1.053 54.6 -15.0 -9.3 3.6
H14 1.498 0.763 1.498 1.585 0.854 1.582 129.0 238.5 100.9 20.7
H15 1.223 -2.184 1.214 1.136 -2.174 1.281 -41.6 -100.6 -29.1 0.3

Sum of the work: 93.0 kcal/mol. Energy above the relaxed shape: 86.8 kcal/mol